# Bonds broken and formed, calculated (isolated molecules, 298.15 K, bond dissociation enthalpies in kcal/mol, ±0.5 kcal/mol)

C#CC(CBr)c1nnsn1 + Cl (hydrogen chloride) -> C#CC(c1nnsn1)C(Cl)Br + [H][H] (hydrogen); broken C-H in C#CC(CBr)c1nnsn1 100.7, Cl-H in Cl (hydrogen chloride) 103.0; formed C-Cl in C#CC(c1nnsn1)C(Cl)Br 80.0, H-H in [H][H] (hydrogen) 104.1; ΔH 203.7 - 184.1 = 19.6 kcal/mol

CC(=O)N(C)CCN + ClCl (chlorine) -> Cl (hydrogen chloride) + CC(=O)N(CCl)CCN; broken H-C in CC(=O)N(C)CCN 92.0, Cl-Cl in ClCl (chlorine) 57.8; formed H-Cl in Cl (hydrogen chloride) 103.0, C-Cl in CC(=O)N(CCl)CCN 78.3; ΔH 149.8 - 181.3 = -31.5 kcal/mol